# Enthalpies of isomers, calculated (isolated molecules, 298.15 K)

## C5H8ClNO2 (±0.018 eV)

isomer: ΔH relative to the lowest isomer listed (eV)
O=N[C@@H](CCCl)[C@@H]1CO1: 3.543
COC(C#N)(CCl)OC: 1.327
NC(=O)[C@@H](O)/C=C/CCl: 0.000
N#C[C@@](O)(CO)CCCl: 0.434
C/N=C(\Cl)COC(C)=O: 0.103

## C15H24N2O2 (±0.04 eV)

O[C@@H](Cc1cnco1)N[C@@H]1CC[C@H]2CCCC[C@@H]2C1: 0.000
CN(C)c1ncccc1[C@@H](O)[C@@H]1CCCC[C@H]1CO: 0.441
O=C(C[C@@H]1CN[C@@H]2C[C@H]12)[C@H]1OCC[C@@H]2CNCC[C@H]21: 1.861
Cc1ccc(N(CC=O)CN(C)CCCO)c(C)c1: 1.238
CN(C)c1ccccc1O[C@@H]1CCCCN1CCO: 1.020
C(=N/C1CCCCC1)/[C@@H]1OC[C@@H]2[C@@H]3NCC[C@@H]3O[C@@H]21: 1.256

## C6H11NO4S (±0.02 eV)

CC(=O)OC/N=C/CS(C)(=O)=O: 0.000
COC(=O)C/C=N/CS(C)(=O)=O: 0.299
COC(=O)C/N=C/CS(C)(=O)=O: 0.274
CC/C=N/OC(=O)CS(C)(=O)=O: 1.307

## C15H11NO2 (±0.012 eV)

N#Cc1ccc(/C=C/[C@@H](C=O)c2ccco2)cc1: 0.000
N#Cc1ccc(/C=C\[C@@H](C=O)c2ccco2)cc1: 0.042

## C10H15F2N3O (±0.011 eV)

CC(C)(C)[C@@H](O[C@@H]1Cc2n[nH]nc21)C(F)F: 0.000
CC(C)(C)[C@@H](O[C@H]1Cc2n[nH]nc21)C(F)F: 0.055

## C12H13N5O4S2 (±0.014 eV)

O=C(N[C@@H]1Nc2scnc2O1)N[C@@]1(CCO)Cc2conc2S1: 0.007
O=C(N[C@@H]1Nc2scnc2O1)N[C@]1(CCO)Cc2conc2S1: 0.000